Bond dissociation enthalpies, calculated (gas phase, 298.15 K, ±0.02 eV):

C=C(CC)COC=CS

bond: radicals formed | bond dissociation enthalpy (eV)
C-O: [CH2]C(=C)CC + [O]C=CS | 1.764
S-H: C=C(CC)COC=C[S] + [H] | 3.318
C-C: [CH2]C(=C)COC=CS + [CH3] | 3.339
C-H: C=C([CH]OC=CS)CC + [H] | 3.638
C-H: C=C([CH]C)COC=CS + [H] | 3.760
C-S: [CH]=COCC(=C)CC + [SH] | 3.812
C-C: C=[C]CC + [CH2]OC=CS | 4.196
C-C: C=[C]COC=CS + [CH2]C | 4.320
C-O: C=C(CC)C[O] + [CH]=CS | 4.378
C-H: [CH2]CC(=C)COC=CS + [H] | 4.423
C-H: C=C(CC)COC=[C]S + [H] | 4.550
C-H: C=C(CC)CO[C]=CS + [H] | 4.718
C-H: [CH]=C(CC)COC=CS + [H] | 4.853

C=C(F)COC=COC

C-O: [CH2]C(=C)F + COC=C[O] | 1.701
C-O: C=C(F)COC=C[O] + [CH3] | 2.301
C-H: C=C(F)[CH]OC=COC + [H] | 3.664
C-O: C=C(F)C[O] + [CH]=COC | 4.124
C-O: [CH]=COCC(=C)F + C[O] | 4.161
C-H: [CH2]OC=COCC(=C)F + [H] | 4.231
C-C: C=[C]F + [CH2]OC=COC | 4.382
C-H: C=C(F)CO[C]=COC + [H] | 4.676
C-H: C=C(F)COC=[C]OC + [H] | 4.690
C-H: [CH]=C(F)COC=COC + [H] | 4.991
C-F: C=[C]COC=COC + [F] | 5.399

C=C(N)COC=CO

C-O: [CH2]C(=C)N + [O]C=CO | 1.761
O-H: C=C(N)COC=C[O] + [H] | 3.407
C-H: C=C(N)[CH]OC=CO + [H] | 3.728
N-H: C=C([NH])COC=CO + [H] | 3.935
C-C: C=[C]N + [CH2]OC=CO | 4.218
C-O: C=C(N)C[O] + [CH]=CO | 4.311
C-N: C=[C]COC=CO + [NH2] | 4.476
C-O: [CH]=COCC(=C)N + [OH] | 4.716
C-H: C=C(N)CO[C]=CO + [H] | 4.850
C-H: C=C(N)COC=[C]O + [H] | 4.865
C-H: [CH]=C(N)COC=CO + [H] | 4.962